## Computed bond lengths and angles (isolated molecules, atoms numbered as in the SMILES, hydrogens last)

### Nc1cc(CO)cc(C(=O)O)c1

bond,length (Å)
N1-C2,1.393
C2:C3,1.396
C3:C4,1.392
C4-C5,1.507
C5-O6,1.419
C4:C7,1.390
C7:C8,1.395
C8-C9,1.483
C9=O10,1.206
C9-O11,1.350
C8:C12,1.389
C12:C2,1.395

angle,value (degrees)
N1-C2-C3,120.5
N1-C2-C12,120.5
C3-C2-C12,118.9
C2-C3-C4,121.1
C3-C4-C5,119.6
C3-C4-C7,119.9
C5-C4-C7,120.5
C4-C5-O6,113.1
C4-C7-C8,119.2
C7-C8-C9,121.7
C7-C8-C12,120.9
C9-C8-C12,117.4
C8-C9-O10,124.9
C8-C9-O11,113.0

### Nc1cc(O)cc(CO)c1

bond,length (Å)
N1-C2,1.395
C2:C3,1.392
C3:C4,1.389
C4-O5,1.364
C4:C6,1.389
C6:C7,1.394
C7-C8,1.507
C8-O9,1.418
C7:C10,1.388
C10:C2,1.399

angle,value (degrees)
N1-C2-C3,120.2
N1-C2-C10,120.2
C3-C2-C10,119.5
C2-C3-C4,119.6
C3-C4-O5,116.7
C3-C4-C6,121.2
O5-C4-C6,122.1
C4-C6-C7,119.0
C6-C7-C8,119.7
C6-C7-C10,120.3
C8-C7-C10,120.0
C7-C8-O9,113.3
C7-C10-C2,120.3

### Nc1cc(O)cc(Cc2ccccc2)c1

bond,length (Å)
N1-C2,1.396
C2:C3,1.391
C3:C4,1.389
C4-O5,1.365
C4:C6,1.389
C6:C7,1.394
C7-C8,1.512
C8-C9,1.507
C9:C10,1.397
C10:C11,1.388
C11:C12,1.393
C12:C13,1.388
C13:C14,1.393
C7:C15,1.389
C15:C2,1.399
C14:C9,1.392

angle,value (degrees)
N1-C2-C3,120.2
N1-C2-C15,120.1
C3-C2-C15,119.6
C2-C3-C4,119.4
C3-C4-O5,116.7
C3-C4-C6,121.3
O5-C4-C6,122.0
C4-C6-C7,119.3
C6-C7-C8,120.3
C6-C7-C15,119.8
C8-C7-C15,119.9
C7-C8-C9,113.9
C8-C9-C10,120.2
C8-C9-C14,121.1

### O=C(O)c1cc(Br)cc(CO)c1

bond,length (Å)
O1=C2,1.205
C2-O3,1.347
C2-C4,1.485
C4:C5,1.392
C5:C6,1.388
C6-Br7,1.888
C6:C8,1.387
C8:C9,1.396
C9-C10,1.508
C10-O11,1.416
C9:C12,1.388
C12:C4,1.394

angle,value (degrees)
O1-C2-O3,122.6
O1-C2-C4,124.5
O3-C2-C4,112.9
C2-C4-C5,121.5
C2-C4-C12,117.9
C5-C4-C12,120.6
C4-C5-C6,118.4
C5-C6-Br7,119.0
C5-C6-C8,121.7
Br7-C6-C8,119.3
C6-C8-C9,119.5
C8-C9-C10,119.8
C8-C9-C12,119.5
C10-C9-C12,120.7

### O=Cc1cc(F)cc(C(F)(F)F)c1

bond,length (Å)
O1=C2,1.208
C2-C3,1.483
C3:C4,1.394
C4:C5,1.378
C5-F6,1.337
C5:C7,1.387
C7:C8,1.388
C8-C9,1.502
C9-F10,1.335
C9-F11,1.335
C9-F12,1.339
C8:C13,1.390
C13:C3,1.390

angle,value (degrees)
O1-C2-C3,123.8
C2-C3-C4,119.8
C2-C3-C13,119.3
C4-C3-C13,120.8
C3-C4-C5,118.2
C4-C5-F6,119.2
C4-C5-C7,122.5
F6-C5-C7,118.2
C5-C7-C8,118.4
C7-C8-C9,119.4
C7-C8-C13,120.7
C9-C8-C13,119.9
C8-C9-F10,111.6
C8-C9-F11,111.8

### Brc1ccccc1Br

bond,length (Å)
Br1-C2,1.881
C2:C3,1.392
C3:C4,1.387
C4:C5,1.390
C5:C6,1.387
C6:C7,1.392
C7-Br8,1.881
C7:C2,1.393

angle,value (degrees)
Br1-C2-C3,118.3
Br1-C2-C7,121.9
C3-C2-C7,119.9
C2-C3-C4,120.1
C3-C4-C5,120.0
C4-C5-C6,120.0
C5-C6-C7,120.1
C6-C7-Br8,118.3
C6-C7-C2,119.9
Br8-C7-C2,121.9